# Calculated bond strengths (gas phase, 298.15 K, some bonds left out, from a machine-learned potential, ±0.4 kcal/mol)

## CC(=O)OC1CS1

bond: radicals formed, bond dissociation enthalpy (kcal/mol)
- C-H: CC(=O)O[C]1CS1 + [H], 102.2
- C-H: CC(=O)OC1[CH]S1 + [H], 99.5
- C-H: [CH2]C(=O)OC1CS1 + [H], 98.5
- C-C: [CH3] + O=[C]OC1CS1, 95.2
- C-O: CC([O])=O + [CH]1CS1, 89.3

## COC(=O)C1CS1

- C-H: COC(=O)C1[CH]S1 + [H], 102.0
- C-O: C[O] + O=[C]C1CS1, 100.3
- C-H: [CH2]OC(=O)C1CS1 + [H], 99.6
- C-H: COC(=O)[C]1CS1 + [H], 97.9
- C-C: CO[C]=O + [CH]1CS1, 94.4
- C-O: [CH3] + [O]C(=O)C1CS1, 88.6

## COC1CS1

- C-H: COC1[CH]S1 + [H], 99.1
- C-H: CO[C]1CS1 + [H], 98.8
- C-H: [CH2]OC1CS1 + [H], 98.1
- C-O: C[O] + [CH]1CS1, 89.8